Calculated reaction thermochemistry (isolated molecules, 298.15 K, from a machine-learned potential, ±0.6 kcal/mol)

reaction: type, reaction enthalpy (kcal/mol), Gibbs energy of reaction (kcal/mol)
N#Cc1ccc(CN)s1 + nitric acid (O[N+](=O)[O-]) → N#Cc1cc([N+](=O)[O-])c(CN)s1 + water (O): nitration of the aromatic ring with nitric acid, -27.3, -25.2
N#Cc1ccc(CN)s1 + chlorine (ClCl) → N#Cc1sc(CN)cc1Cl + hydrogen chloride (Cl): chlorination of the aromatic ring, -26.6, -26.0
N#Cc1ccc(CN)s1 + methane (C) → methylamine (CN) + Cc1ccc(C#N)s1: exchange of groups with methane, 3.6, 1.5
N#Cc1ccc(CN)s1 + nitric acid (O[N+](=O)[O-]) → N#Cc1sc(CN)cc1[N+](=O)[O-] + water (O): nitration of the aromatic ring with nitric acid, -25.1, -23.5
N#Cc1ccc(CN)s1 + chlorine (ClCl) → N#Cc1ccc(C(N)Cl)s1 + hydrogen chloride (Cl): chlorination of a saturated carbon, -33.9, -32.7
N#Cc1ccc(CN)s1 + water (O) → NCc1ccc(C(N)=O)s1: addition of water to the C≡N bond, -19.4, -8.3
N#Cc1ccc(CN)s1 + chlorine (ClCl) → N#Cc1cc(Cl)c(CN)s1 + hydrogen chloride (Cl): chlorination of the aromatic ring, -27.7, -27.0
N#Cc1ccc(CN)s1 + methane (C) → hydrogen cyanide (C#N) + Cc1ccc(CN)s1: exchange of groups with methane, 7.6, 6.7
N#Cc1ccc(Cl)s1 + chlorine (ClCl) → N#Cc1sc(Cl)cc1Cl + hydrogen chloride (Cl): chlorination of the aromatic ring, -25.9, -25.5
N#Cc1ccc(Cl)s1 + nitric acid (O[N+](=O)[O-]) → N#Cc1sc(Cl)cc1[N+](=O)[O-] + water (O): nitration of the aromatic ring with nitric acid, -22.4, -21.1
N#Cc1ccc(Cl)s1 + methane (C) → hydrogen cyanide (C#N) + Cc1ccc(Cl)s1: exchange of groups with methane, 6.4, 5.5
N#Cc1ccc(Cl)s1 + chlorine (ClCl) → N#Cc1cc(Cl)c(Cl)s1 + hydrogen chloride (Cl): chlorination of the aromatic ring, -25.7, -25.3
N#Cc1ccc(Cl)s1 + nitric acid (O[N+](=O)[O-]) → N#Cc1cc([N+](=O)[O-])c(Cl)s1 + water (O): nitration of the aromatic ring with nitric acid, -21.9, -20.6
N#Cc1ccc(Cl)s1 + water (O) → NC(=O)c1ccc(Cl)s1: addition of water to the C≡N bond, -19.8, -8.7
N#Cc1ccc(N)s1 + methane (C) → hydrogen cyanide (C#N) + Cc1ccc(N)s1: exchange of groups with methane, 9.2, 8.4
N#Cc1ccc(N)s1 + water (O) → NC(=O)c1ccc(N)s1: addition of water to the C≡N bond, -19.0, -7.8
N#Cc1ccc(N)s1 + nitric acid (O[N+](=O)[O-]) → N#Cc1cc([N+](=O)[O-])c(N)s1 + water (O): nitration of the aromatic ring with nitric acid, -32.2, -30.6
N#Cc1ccc(N)s1 + chlorine (ClCl) → N#Cc1sc(N)cc1Cl + hydrogen chloride (Cl): chlorination of the aromatic ring, -26.8, -26.4
N#Cc1ccc(N)s1 + chlorine (ClCl) → N#Cc1cc(Cl)c(N)s1 + hydrogen chloride (Cl): chlorination of the aromatic ring, -28.0, -27.5
N#Cc1ccc(N)s1 + nitric acid (O[N+](=O)[O-]) → N#Cc1sc(N)cc1[N+](=O)[O-] + water (O): nitration of the aromatic ring with nitric acid, -24.1, -22.8
N#Cc1ccc(O)s1 + water (O) → NC(=O)c1ccc(O)s1: addition of water to the C≡N bond, -19.3, -8.4
N#Cc1ccc(O)s1 + nitric acid (O[N+](=O)[O-]) → N#Cc1sc(O)cc1[N+](=O)[O-] + water (O): nitration of the aromatic ring with nitric acid, -23.6, -22.3
N#Cc1ccc(O)s1 + methane (C) → hydrogen cyanide (C#N) + Cc1ccc(O)s1: exchange of groups with methane, 8.2, 7.3
N#Cc1ccc(O)s1 + nitric acid (O[N+](=O)[O-]) → N#Cc1cc([N+](=O)[O-])c(O)s1 + water (O): nitration of the aromatic ring with nitric acid, -32.8, -30.6
N#Cc1ccc(O)s1 + chlorine (ClCl) → N#Cc1sc(O)cc1Cl + hydrogen chloride (Cl): chlorination of the aromatic ring, -26.5, -26.0
N#Cc1ccc(O)s1 + chlorine (ClCl) → N#Cc1cc(Cl)c(O)s1 + hydrogen chloride (Cl): chlorination of the aromatic ring, -27.8, -27.2
NC(=O)c1ccc(-c2ccccc2)s1 + nitric acid (O[N+](=O)[O-]) → NC(=O)c1ccc(-c2cccc([N+](=O)[O-])c2)s1 + water (O): nitration of the aromatic ring with nitric acid, -30.1, -28.4
NC(=O)c1ccc(-c2ccccc2)s1 + water (O) → ammonia (N) + O=C(O)c1ccc(-c2ccccc2)s1: hydrolysis of the C(=O)-N bond, 0.3, 0.6
NC(=O)c1ccc(-c2ccccc2)s1 + chlorine (ClCl) → NC(=O)c1ccc(-c2cccc(Cl)c2)s1 + hydrogen chloride (Cl): chlorination of the aromatic ring, -29.2, -28.6
NC(=O)c1ccc(-c2ccccc2)s1 + chlorine (ClCl) → NC(=O)c1ccc(-c2ccc(Cl)cc2)s1 + hydrogen chloride (Cl): chlorination of the aromatic ring, -29.2, -28.6
NC(=O)c1ccc(-c2ccccc2)s1 + nitric acid (O[N+](=O)[O-]) → NC(=O)c1cc([N+](=O)[O-])c(-c2ccccc2)s1 + water (O): nitration of the aromatic ring with nitric acid, -25.5, -24.2
NC(=O)c1ccc(-c2ccccc2)s1 + methane (C) → Cc1ccc(-c2ccccc2)s1 + formamide (NC=O): exchange of groups with methane, 8.4, 5.6
NC(=O)c1ccc(Br)s1 + nitric acid (O[N+](=O)[O-]) → NC(=O)c1sc(Br)cc1[N+](=O)[O-] + water (O): nitration of the aromatic ring with nitric acid, -25.7, -23.7
NC(=O)c1ccc(Br)s1 + chlorine (ClCl) → NC(=O)c1cc(Cl)c(Br)s1 + hydrogen chloride (Cl): chlorination of the aromatic ring, -26.8, -26.3
NC(=O)c1ccc(Br)s1 + hydrogen chloride (Cl) → NC(=O)c1ccc(Cl)s1 + hydrogen bromide (Br): exchange of bromine for chlorine, 1.6, 1.6
NC(=O)c1ccc(Br)s1 + nitric acid (O[N+](=O)[O-]) → NC(=O)c1cc([N+](=O)[O-])c(Br)s1 + water (O): nitration of the aromatic ring with nitric acid, -24.5, -23.1
NC(=O)c1ccc(Br)s1 + chlorine (ClCl) → NC(=O)c1sc(Br)cc1Cl + hydrogen chloride (Cl): chlorination of the aromatic ring, -27.9, -27.3
NC(=O)c1ccc(Br)s1 + methane (C) → Cc1ccc(Br)s1 + formamide (NC=O): exchange of groups with methane, 7.9, 5.3
NC(=O)c1ccc(Br)s1 + water (O) → ammonia (N) + O=C(O)c1ccc(Br)s1: hydrolysis of the C(=O)-N bond, 0.5, 0.8